Vibrations, calculated (isolated molecules, harmonic):

CNCCc1cc(NC)cc(S(=O)(=O)CSC)n1, C11H19N3O2S2

Vibrational wavenumbers, cm⁻¹: 26, 33, 50, 69, 82, 85, 115, 123, 140, 142, 156, 174, 181, 198, 230, 236, 246, 258, 290, 302, 319, 345, 365, 377, 405, 462, 476, 500, 542, 559, 617, 637, 670, 715, 746, 754, 760, 803, 820, 841, 868, 874, 890, 933, 986, 987, 995, 1002, 1008, 1034, 1100, 1131, 1135, 1152, 1158, 1160, 1184, 1194, 1199, 1218, 1237, 1245, 1300, 1308, 1350, 1351, 1370, 1378, 1392, 1404, 1435, 1453, 1466, 1472, 1481, 1488, 1497, 1498, 1499, 1502, 1512, 1525, 1538, 1553, 1606, 1655, 2988, 3021, 3029, 3052, 3054, 3067, 3070, 3077, 3093, 3114, 3116, 3144, 3149, 3153, 3165, 3170, 3229, 3521, 3654
Zero-point energy: 190.8 kcal/mol
Entropy at 298.15 K (vibrations below 60 cm^-1 counted as 60): 614.4 J/(mol K)
Rotational constants (GHz): 0.352, 0.326, 0.218

CC(C)(C)C(=O)[C@H]1CO1, C7H12O2

Vibrational wavenumbers, cm⁻¹: 71, 114, 192, 197, 226, 258, 276, 294, 304, 353, 377, 380, 494, 585, 638, 751, 841, 887, 905, 958, 961, 969, 974, 1043, 1057, 1092, 1155, 1167, 1193, 1242, 1264, 1276, 1329, 1394, 1403, 1409, 1429, 1485, 1492, 1497, 1509, 1514, 1527, 1540, 1749, 3034, 3036, 3042, 3104, 3108, 3120, 3122, 3132, 3137, 3141, 3153, 3219
Zero-point energy: 113.1 kcal/mol
Entropy at 298.15 K (vibrations below 60 cm^-1 counted as 60): 399.7 J/(mol K)
Rotational constants (GHz): 2.436, 1.360, 1.150